Electron affinities of radicals, calculated (isolated molecules, 298.15 K, ±2 kJ/mol)

radical	anion	electron affinity (kJ/mol)
[NH]CNCF	[NH-]CNCF	112.9
[CH2]C(=O)NCC(Cl)B(O)O	[CH2-]C(=O)NCC(Cl)B(O)O	235.4
C=C(C)C(O)(C#N)C[O]	C=C(C)C(O)(C#N)C[O-]	319.6
C=C(C)C([O])(C#N)CO	C=C(C)C([O-])(C#N)CO	339.5
CC(=O)[N]CC(Cl)B(O)O	CC(=O)[N-]CC(Cl)B(O)O	341.7
CC(=O)NCC(Cl)B([O])O	CC(=O)NCC(Cl)B([O-])O	390.5